**Computed bond strengths (gas phase, 298.15 K, some bonds left out, ±0.02 eV)**

CC(=O)c1ccc(C(F)(F)F)cc1O

bond  radicals formed                      bond dissociation enthalpy (eV)
C-C   [CH3] + O=[C]c1ccc(C(F)(F)F)cc1O     3.824
C-H   [CH2]C(=O)c1ccc(C(F)(F)F)cc1O + [H]  4.205
O-H   CC(=O)c1ccc(C(F)(F)F)cc1[O] + [H]    4.208
C-C   C[C]=O + Oc1[c]ccc(C(F)(F)F)c1       4.541
C-C   CC(=O)c1cc[c]cc1O + F[C](F)F         4.733
C-H   CC(=O)c1[c]cc(C(F)(F)F)cc1O + [H]    4.862
C-H   CC(=O)c1c[c]c(C(F)(F)F)cc1O + [H]    4.999
C-H   CC(=O)c1ccc(C(F)(F)F)[c]c1O + [H]    5.059
C-F   CC(=O)c1ccc([C](F)F)cc1O + [F]       5.079
C-O   CC(=O)c1[c]cc(C(F)(F)F)cc1 + [OH]    5.105

CCC(N)C(=O)NCC(=O)OC

bond  radicals formed                  bond dissociation enthalpy (eV)
C-C   [CH2]C + COC(=O)CNC(=O)[CH]N     3.311
C-N   CC[CH]C(=O)NCC(=O)OC + [NH2]     3.555
C-C   CC[CH]N + COC(=O)CN[C]=O         3.608
C-H   CCC(N)C(=O)N[CH]C(=O)OC + [H]    3.629
C-H   CC[C](N)C(=O)NCC(=O)OC + [H]     3.673
C-C   [CH2]NC(=O)C(N)CC + CO[C]=O      3.737
C-C   [CH3] + [CH2]C(N)C(=O)NCC(=O)OC  3.907
C-N   CCC(N)C([NH])=O + [CH2]C(=O)OC   4.055
C-N   CCC(N)[C]=O + COC(=O)C[NH]       4.238
C-H   C[CH]C(N)C(=O)NCC(=O)OC + [H]    4.303
C-H   [CH2]OC(=O)CNC(=O)C(N)CC + [H]   4.328
N-H   CCC([NH])C(=O)NCC(=O)OC + [H]    4.355
C-O   CCC(N)C(=O)NC[C]=O + C[O]        4.365
C-H   [CH2]CC(N)C(=O)NCC(=O)OC + [H]   4.387
N-H   CCC(N)C(=O)[N]CC(=O)OC + [H]     4.728

CC(=O)Oc1ccc2ccc(N(C)C)cc2n1

bond  radicals formed                         bond dissociation enthalpy (eV)
C-N   C[N]c1ccc2ccc(OC(C)=O)nc2c1 + [CH3]     3.042
C-O   C[C]=O + CN(C)c1ccc2ccc([O])nc2c1       3.464
C-H   [CH2]N(C)c1ccc2ccc(OC(C)=O)nc2c1 + [H]  3.908
C-C   [CH3] + CN(C)c1ccc2ccc(O[C]=O)nc2c1     3.962
C-N   CC(=O)Oc1ccc2cc[c]cc2n1 + C[N]C         4.155
C-O   CC([O])=O + CN(C)c1ccc2cc[c]nc2c1       4.234
C-H   [CH2]C(=O)Oc1ccc2ccc(N(C)C)cc2n1 + [H]  4.276
C-H   CC(=O)Oc1ccc2c[c]c(N(C)C)cc2n1 + [H]    4.820
C-H   CC(=O)Oc1ccc2[c]cc(N(C)C)cc2n1 + [H]    4.887
C-H   CC(=O)Oc1c[c]c2ccc(N(C)C)cc2n1 + [H]    4.894
C-H   CC(=O)Oc1ccc2ccc(N(C)C)[c]c2n1 + [H]    4.951
C-H   CC(=O)Oc1[c]cc2ccc(N(C)C)cc2n1 + [H]    4.965

CC(=O)Nc1cscc1S

bond  radicals formed            bond dissociation enthalpy (eV)
S-H   CC(=O)Nc1cscc1[S] + [H]    3.281
C-N   C[C]=O + [NH]c1cscc1S      3.545
C-C   [CH3] + O=[C]Nc1cscc1S     3.871
C-S   CC(=O)Nc1[c]csc1 + [SH]    4.014
N-H   CC(=O)[N]c1cscc1S + [H]    4.085
C-H   [CH2]C(=O)Nc1cscc1S + [H]  4.239
C-N   CC([NH])=O + Sc1[c]csc1    5.008
C-H   CC(=O)Nc1[c]scc1S + [H]    5.135
C-H   CC(=O)Nc1cs[c]c1S + [H]    5.146